## Calculated geometry (isolated molecules, Å, at the energy minimum)

23
C6H10O5S2
C 0.739 -1.456 0.001
O -2.833 -1.058 2.509
C -2.095 1.488 2.242
H 0.767 -2.348 -0.627
C 1.309 1.353 -3.053
H 2.001 1.438 -3.888
O -0.333 0.558 -0.796
C 0.534 -0.268 -0.893
H -1.353 -1.551 0.618
S 1.753 -0.152 -2.255
O 0.693 0.303 2.210
H 1.438 2.176 -2.359
H 0.284 1.283 -3.404
H -1.250 2.133 2.473
O 1.477 -1.253 -3.131
H -2.206 1.350 1.168
H 1.730 -1.352 0.450
O 3.045 -0.010 -1.653
H -0.268 -2.462 1.630
C -0.352 -1.540 1.050
S -1.805 -0.117 3.011
C -0.265 -0.393 2.018
H -3.010 1.877 2.679

Structure: C[S@@](=O)C(=O)CCC(=O)S(C)(=O)=O

39
C12H18N4O4S
H -1.311 -0.428 0.438
H -1.449 0.150 2.628
C -2.092 2.190 2.686
H 1.023 -3.969 -0.921
C 0.642 -0.625 -0.460
C -0.368 1.517 0.360
N 0.782 -1.709 -5.580
N -0.019 -2.174 -3.547
C -1.002 1.135 2.801
H -1.679 3.177 2.920
C -1.537 2.498 0.275
H 2.485 -0.984 0.651
O 2.889 -3.976 -2.559
H -1.205 0.238 -1.181
H -1.158 3.505 0.477
H 1.905 0.364 2.622
C -0.671 0.144 -0.233
C 0.422 -2.106 -0.306
H 0.585 -0.726 2.264
S 2.316 -2.720 -2.241
O -0.370 -2.616 0.443
H 2.267 0.666 0.135
O 3.095 -1.570 -1.967
H 0.445 1.950 -0.231
C 1.122 0.152 1.894
C 0.141 1.339 1.804
C 1.740 -0.195 0.548
H -1.924 2.509 -0.747
O -0.376 -1.810 -4.798
H 1.013 -0.421 -1.463
N 1.767 -1.988 -4.858
C -2.652 2.204 1.270
C 1.272 -2.277 -3.603
H -3.107 1.233 1.051
H -2.882 1.995 3.413
H 0.666 2.260 2.079
H -0.587 1.109 3.811
N 1.253 -2.992 -1.047
H -3.441 2.951 1.173

Structure: O=C(NS(=O)(=O)c1nnon1)[C@@H]1CC[C@@H]2CCCC[C@@H]2C1

39
C12H18N4O4S
H -0.026 -2.273 -3.456
H -0.356 -0.019 -4.413
H 1.531 -1.538 -3.792
N 2.772 2.267 0.106
N 2.134 3.711 1.687
C -2.064 -0.001 -0.061
H -2.524 0.975 -0.211
H -2.575 -0.130 2.030
C -0.857 1.032 1.850
C -0.987 -1.524 1.615
H -0.133 0.623 -0.740
H 0.302 -0.116 3.172
O 0.311 3.099 3.965
C -0.173 -1.510 -0.771
H 1.503 -2.626 -1.542
O 1.989 1.289 4.261
C -0.050 -0.126 -3.371
H -1.729 0.992 -2.586
C -1.256 0.017 -2.449
C -0.862 -0.161 -0.987
C 1.033 -1.651 -1.693
C -1.675 -0.171 1.408
C 0.647 -1.465 -3.157
S 1.027 1.986 3.480
H -1.723 -2.298 1.384
H 0.992 -0.956 0.939
H -2.005 -0.740 -2.708
C 0.217 -1.691 0.693
O 2.750 3.607 0.489
H -0.898 -2.295 -1.031
H 0.663 -2.677 0.840
N 2.219 1.596 1.010
H 1.776 -0.895 -1.414
O -0.938 2.128 1.353
C 1.824 2.488 1.982
H -2.811 -0.761 -0.307
H -0.718 -1.688 2.662
N 0.015 0.818 2.926
H 0.656 0.684 -3.163

Structure: O=C(NS(=O)(=O)c1nnon1)[C@@H]1CC[C@@H]2CCCC[C@H]2C1

39
C12H18N4O4S
O -1.531 1.927 -4.659
H 2.675 -0.520 1.462
N 0.249 4.100 -3.012
H 0.709 -2.009 1.584
H 0.388 0.514 3.252
N -0.213 0.193 -3.569
S -0.949 1.628 -3.403
C 0.414 2.743 -3.189
H -0.511 -2.347 3.814
C 0.514 -0.600 -2.639
H -2.812 -1.469 3.621
C 1.739 -0.238 0.975
N 1.394 4.590 -2.879
H -1.633 -0.638 -0.989
O 2.327 3.548 -2.965
O -1.677 1.682 -2.189
H 1.973 -1.655 -0.636
H -0.571 -2.003 -0.629
H 0.327 0.861 -1.092
C -1.987 -0.934 3.146
O 1.078 -1.568 -3.078
C -0.671 -1.264 3.842
C -0.696 -0.922 -0.507
C 0.500 -0.571 3.153
H 2.629 -0.067 -0.993
H -2.195 0.134 3.259
H -0.715 -0.978 4.893
C 0.567 -0.922 1.671
H 1.637 0.846 1.094
H -0.902 0.506 1.067
H -2.857 -1.003 1.166
C -0.753 -0.579 0.977
N 1.660 2.389 -3.163
H 1.441 -0.837 3.638
C 0.486 -0.214 -1.186
H -0.104 -0.101 -4.531
C 1.801 -0.586 -0.507
C -1.923 -1.276 1.662
H -1.805 -2.359 1.543

Structure: O=C(NS(=O)(=O)c1nnon1)[C@@H]1CC[C@H]2CCCC[C@@H]2C1